Computed positions (Å) and forces (eV/Å, ±0.009), distorted molecules. Atoms in the order of the SMILES, hydrogens last

## CC#CC[C@H](CCl)C(=O)O

Energy above the relaxed shape: 5.974 eV

| atom | x (Å) | y (Å) | z (Å) | Fx (eV/Å) | Fy (eV/Å) | Fz (eV/Å) |
| --- | --- | --- | --- | --- | --- | --- |
| C1 | -3.038 | -0.976 | -2.071 | -1.069 | 1.045 | -5.222 |
| C2 | -1.902 | -0.963 | -1.296 | 9.681 | 0.249 | 7.188 |
| C3 | -0.835 | -0.858 | -0.487 | -15.534 | -0.282 | -10.948 |
| C4 | 0.180 | -0.988 | 0.253 | 12.113 | -1.917 | 6.434 |
| C5 | 0.746 | 0.285 | 0.900 | -6.501 | 3.812 | -3.630 |
| C6 | 0.879 | 1.416 | -0.295 | 16.443 | 0.464 | 16.538 |
| Cl7 | 2.439 | 0.914 | -1.166 | -1.256 | 0.919 | 0.452 |
| C8 | 1.818 | 0.346 | 1.776 | 3.948 | -6.979 | 2.398 |
| O9 | 2.439 | -0.743 | 2.048 | -1.159 | 3.711 | -0.614 |
| O10 | 1.963 | 1.448 | 2.421 | 1.728 | 2.254 | 1.554 |
| H11 | -3.230 | -1.855 | -2.790 | 0.479 | 1.118 | 1.434 |
| H12 | -3.883 | -0.713 | -1.544 | -2.103 | -0.113 | 1.416 |
| H13 | -2.985 | -0.047 | -2.767 | 0.100 | -1.423 | 0.610 |
| H14 | 1.115 | -1.367 | -0.293 | -1.141 | 0.175 | 0.047 |
| H15 | 0.273 | -1.665 | 1.128 | -1.153 | -0.326 | -0.492 |
| H16 | -0.171 | 0.623 | 1.557 | 1.475 | 0.008 | -1.114 |
| H17 | 0.941 | 2.494 | 0.328 | 0.456 | -2.746 | -2.098 |
| H18 | 0.247 | 1.453 | -0.823 | -15.242 | 0.366 | -13.034 |
| H19 | 2.776 | 1.423 | 3.001 | -1.266 | -0.338 | -0.917 |

## C=C[C@](N)(O)CCc1ccccc1

Energy above the relaxed shape: 0.278 eV

| atom | x (Å) | y (Å) | z (Å) | Fx (eV/Å) | Fy (eV/Å) | Fz (eV/Å) |
| --- | --- | --- | --- | --- | --- | --- |
| C1 | -1.931 | 1.683 | -1.610 | -0.057 | 0.915 | 2.160 |
| C2 | -1.917 | 1.744 | -0.234 | 0.443 | -5.194 | -4.318 |
| C3 | -1.818 | 0.441 | 0.591 | -0.060 | 1.005 | 0.246 |
| N4 | -1.677 | -0.754 | -0.221 | -0.017 | 0.307 | -0.176 |
| O5 | -3.027 | 0.304 | 1.328 | -0.041 | -0.110 | 0.044 |
| C6 | -0.751 | 0.633 | 1.676 | 0.002 | -0.105 | 0.019 |
| C7 | 0.645 | 1.019 | 1.178 | 0.009 | 0.018 | 0.029 |
| C8 | 1.330 | -0.030 | 0.343 | 0.010 | -0.019 | -0.003 |
| C9 | 1.586 | 0.180 | -1.011 | -0.015 | 0.032 | -0.009 |
| C10 | 2.185 | -0.808 | -1.787 | 0.003 | 0.008 | -0.003 |
| C11 | 2.544 | -2.023 | -1.216 | -0.001 | 0.014 | -0.007 |
| C12 | 2.306 | -2.239 | 0.139 | 0.010 | -0.019 | -0.004 |
| C13 | 1.706 | -1.251 | 0.908 | -0.010 | -0.007 | 0.030 |
| H14 | -2.029 | 2.612 | -2.153 | -0.003 | -0.011 | -0.173 |
| H15 | -1.869 | 0.768 | -2.182 | 0.004 | -0.037 | 0.242 |
| H16 | -1.999 | 2.598 | 0.276 | -0.304 | 3.180 | 1.870 |
| H17 | -1.588 | -1.550 | 0.399 | -0.013 | 0.054 | 0.031 |
| H18 | -0.828 | -0.718 | -0.771 | 0.005 | -0.002 | 0.002 |
| H19 | -3.699 | 0.064 | 0.681 | 0.009 | 0.010 | 0.005 |
| H20 | -1.113 | 1.415 | 2.346 | 0.002 | 0.000 | 0.008 |
| H21 | -0.707 | -0.289 | 2.258 | 0.021 | -0.013 | 0.034 |
| H22 | 1.261 | 1.230 | 2.055 | -0.004 | -0.005 | -0.014 |
| H23 | 0.586 | 1.947 | 0.608 | -0.001 | -0.005 | -0.002 |
| H24 | 1.301 | 1.123 | -1.461 | 0.007 | -0.020 | 0.003 |
| H25 | 2.372 | -0.626 | -2.837 | 0.002 | -0.005 | 0.000 |
| H26 | 3.009 | -2.791 | -1.816 | 0.001 | -0.009 | -0.006 |
| H27 | 2.589 | -3.178 | 0.593 | -0.001 | 0.009 | 0.002 |
| H28 | 1.525 | -1.429 | 1.961 | -0.001 | 0.007 | -0.008 |

## C=C[C@H](CCl)S/C=C\c1ccc(F)cc1

Energy above the relaxed shape: 2.120 eV

| atom | x (Å) | y (Å) | z (Å) | Fx (eV/Å) | Fy (eV/Å) | Fz (eV/Å) |
| --- | --- | --- | --- | --- | --- | --- |
| C1 | -0.358 | -4.693 | 1.179 | 1.633 | -3.834 | 1.420 |
| C2 | -0.126 | -3.774 | 0.372 | 0.333 | 6.688 | -6.466 |
| C3 | -0.963 | -2.452 | 0.192 | -2.088 | -2.257 | 3.693 |
| C4 | -1.674 | -2.313 | -1.148 | 0.674 | 2.357 | 0.396 |
| Cl5 | -2.868 | -3.532 | -1.424 | -0.629 | -0.595 | -0.037 |
| S6 | 0.068 | -1.039 | 0.682 | 0.735 | -1.065 | -0.644 |
| C7 | -1.144 | 0.163 | 0.772 | 0.435 | 0.446 | -0.217 |
| C8 | -0.971 | 1.482 | 0.609 | -1.797 | 2.351 | 0.033 |
| C9 | 0.189 | 2.300 | 0.149 | 1.642 | -4.123 | 2.169 |
| C10 | 0.063 | 3.480 | -0.468 | -1.402 | -0.965 | 0.176 |
| C11 | 1.103 | 4.152 | -0.958 | 3.771 | 2.479 | -1.331 |
| C12 | 2.416 | 3.701 | -0.776 | -3.101 | -3.232 | 2.825 |
| F13 | 3.416 | 4.418 | -1.118 | 2.030 | 1.234 | -0.881 |
| C14 | 2.613 | 2.458 | 0.028 | 1.065 | 4.535 | -3.462 |
| C15 | 1.535 | 1.793 | 0.390 | -2.541 | -2.352 | 1.788 |
| H16 | -1.061 | -4.621 | 1.901 | -2.106 | 0.015 | 2.191 |
| H17 | 0.315 | -5.520 | 1.126 | -0.053 | -0.778 | 0.335 |
| H18 | 0.557 | -3.768 | -0.516 | 0.016 | -0.768 | 1.234 |
| H19 | -1.835 | -2.624 | 1.062 | 1.883 | 0.897 | -2.107 |
| H20 | -2.135 | -1.277 | -1.193 | 0.265 | -1.340 | 0.053 |
| H21 | -0.955 | -2.337 | -1.950 | 0.296 | -0.172 | -0.323 |
| H22 | -2.077 | -0.301 | 0.996 | -0.813 | 0.348 | 0.358 |
| H23 | -1.907 | 2.128 | 0.833 | 1.488 | -1.167 | -0.534 |
| H24 | -0.905 | 3.783 | -0.648 | -1.926 | 1.052 | -0.340 |
| H25 | 0.981 | 5.131 | -1.437 | -0.027 | -0.497 | 0.070 |
| H26 | 3.615 | 2.174 | 0.165 | 0.994 | -0.584 | 0.435 |
| H27 | 1.742 | 0.844 | 0.983 | -0.774 | 1.329 | -0.833 |